Calculated positions (Å), relaxed positions (Å), forces (eV/Å, ±0.009) and work on the way back, half of force times distance (eV), a distorted molecule. Atoms in the order of the SMILES, hydrogens last

C=C[C@H](C[C@@H](C=C)[C@H]1CO1)C(N)=O

atom x y z x0 y0 z0 Fx Fy Fz work
C1 1.175 -2.458 0.025 1.315 -2.518 0.103 0.780 -11.291 4.097 0.553
C2 1.615 -1.394 -0.433 1.555 -1.308 -0.402 -1.022 7.389 -0.368 0.343
C3 1.218 -0.126 0.350 1.355 -0.022 0.343 7.856 -1.207 1.233 0.471
C4 0.587 0.802 -0.386 0.389 0.912 -0.382 -8.993 7.318 -2.148 1.289
C5 -1.071 0.364 -0.600 -1.026 0.335 -0.511 2.211 1.879 3.843 0.194
C6 -1.723 0.210 0.702 -1.638 0.107 0.838 0.089 -4.762 4.480 0.554
C7 -1.910 -1.162 1.348 -2.022 -1.085 1.294 -0.590 12.606 1.906 0.467
C8 -1.818 1.377 -1.255 -1.853 1.273 -1.360 -3.272 3.057 -6.157 0.222
C9 -3.338 1.511 -1.274 -3.297 1.433 -1.208 0.101 -0.627 3.432 0.140
O10 -2.458 2.496 -0.533 -2.391 2.426 -0.709 0.331 -1.374 -2.365 0.267
C11 2.703 0.624 0.653 2.678 0.701 0.614 -6.305 6.232 -2.357 0.365
N12 3.632 -0.126 0.925 3.720 -0.114 0.925 9.549 5.926 5.362 0.456
O13 2.788 1.852 0.576 2.782 1.911 0.595 -0.172 -0.693 0.516 -0.015
H14 1.560 -3.543 -0.565 1.472 -3.415 -0.480 -1.624 3.006 1.648 0.334
H15 1.019 -2.693 1.289 0.944 -2.636 1.113 -0.142 1.040 -4.062 0.392
H16 1.896 -1.105 -1.425 1.913 -1.217 -1.424 0.416 -0.592 -0.510 0.036
H17 0.917 -0.086 1.346 0.943 -0.263 1.330 -1.123 -1.392 1.629 0.096
H18 0.325 2.021 0.080 0.353 1.863 0.149 1.536 -3.777 -0.930 0.288
H19 0.760 0.987 -1.407 0.785 1.129 -1.378 1.297 0.029 -1.137 0.002
H20 -1.051 -0.537 -1.043 -0.978 -0.622 -1.039 -0.118 -2.966 -2.176 0.117
H21 -1.853 1.163 1.303 -1.752 0.987 1.460 -0.055 -1.514 -0.639 0.080
H22 -1.826 -1.906 0.782 -1.918 -1.977 0.689 0.715 -6.309 -4.096 0.382
H23 -2.384 -1.073 2.318 -2.449 -1.198 2.280 0.165 -0.736 -0.093 0.042
H24 -1.532 1.602 -2.463 -1.425 1.492 -2.334 0.017 0.023 3.427 0.221
H25 -4.079 1.776 -2.054 -3.891 1.748 -2.055 1.416 0.469 0.053 0.127
H26 -3.884 0.978 -0.441 -3.809 0.864 -0.443 0.676 0.171 -1.143 0.017
H27 3.505 -0.956 0.727 3.636 -1.110 0.863 -0.629 -10.459 -1.663 0.651
H28 4.584 0.280 1.364 4.609 0.306 1.121 -3.105 -1.449 -1.783 0.159

Sum of the work: 8.247 eV. Energy above the relaxed shape: 8.608 eV